**Conformers, computed (gas phase, atoms numbered as in the SMILES, hydrogens last, from a machine-learned potential, ±0.1 kcal/mol)**

C=C(C)/C=C\C=N/C(C)=O:

conformer: shape | relative energy (kcal/mol)
1: C1-C2-C4-C5 180°; C4-C5-C6-N7 177°; C6-N7-C8-C9 -107° | 0.00
2: C1-C2-C4-C5 47°; C4-C5-C6-N7 -169°; C6-N7-C8-C9 110° | 0.05
3: C1-C2-C4-C5 -47°; C4-C5-C6-N7 172°; C6-N7-C8-C9 114° | 0.08

C=C(C)/C=C/C=N/C(F)(F)F:

1: C1-C2-C4-C5 180°; C4-C5-C6-N7 180°; C6-N7-C8-F9 -59° | 0.00
2: C1-C2-C4-C5 31°; C4-C5-C6-N7 179°; C6-N7-C8-F9 -1° | 2.34
3: C1-C2-C4-C5 180°; C4-C5-C6-N7 0°; C6-N7-C8-F9 180° | 2.43
4: C1-C2-C4-C5 35°; C4-C5-C6-N7 4°; C6-N7-C8-F9 178° | 5.76

C=C(C)/C=C/C=N\C(F)(F)F:

1: C1-C2-C4-C5 -180°; C4-C5-C6-N7 -180°; C6-N7-C8-F9 180° | 0.00
2: C1-C2-C4-C5 31°; C4-C5-C6-N7 179°; C6-N7-C8-F9 -179° | 3.35
3: C1-C2-C4-C5 -179°; C4-C5-C6-N7 35°; C6-N7-C8-F9 -81° | 5.94